Calculated isomers (isolated molecules, 298.15 K):

C17H22N4OS (±1 kcal/mol)

| isomer | enthalpy above the lowest of these (kcal/mol) |
| --- | --- |
| CO[C@]12SC[C@H](C)C[C@@H]1CCC[C@]2(C#N)/C=C/c1cncnn1 | 44.7 |
| O[C@H](c1cn[nH]c1)c1ncccc1/C=N/[C@H]1CCCCCCS1 | 26.8 |
| N#C[C@H]1CCS[C@@H]2NCN[C@H]2[C@H](CC(=O)Nc2ccccc2)C1 | 0.0 |

C6H7NOS (±0.19 kcal/mol)

| isomer | enthalpy above the lowest of these (kcal/mol) |
| --- | --- |
| CS/C=C\[C@H](C#N)C=O | 0.4 |
| CS/C=C/[C@H](C#N)C=O | 0.0 |

C5H13O4PSi (±0.2 kcal/mol)

| isomer | enthalpy above the lowest of these (kcal/mol) |
| --- | --- |
| C[Si](C)(C)/C=C\OP(=O)(O)O | 0.1 |
| C[Si](C)(C)/C=C/OP(=O)(O)O | 0.0 |

C12H12N6S (±0.8 kcal/mol)

| isomer | enthalpy above the lowest of these (kcal/mol) |
| --- | --- |
| CNc1cc2sc(CCc3nccnn3)nc2cn1 | 3.1 |
| CN(C)c1ccc2nc(Sc3nc[nH]n3)ncc2c1 | 0.0 |

C3H9BN2O2 (±0.18 kcal/mol)

| isomer | enthalpy above the lowest of these (kcal/mol) |
| --- | --- |
| NCC/N=C\B(O)O | 0.1 |
| NCC/N=C/B(O)O | 0.0 |

C8H12O (±0.19 kcal/mol)

| isomer | enthalpy above the lowest of these (kcal/mol) |
| --- | --- |
| CC(=O)C/C=C/C1CC1 | 0.5 |
| CC(=O)C/C=C\C1CC1 | 0.0 |

C14H17NO (±0.3 kcal/mol)

| isomer | enthalpy above the lowest of these (kcal/mol) |
| --- | --- |
| O=C(CCc1ccccc1)/N=C/C1CCC1 | 0.4 |
| O=C(CCc1ccccc1)/N=C\C1CCC1 | 0.0 |

C15H20OS (±0.3 kcal/mol)

| isomer | enthalpy above the lowest of these (kcal/mol) |
| --- | --- |
| c1ccc(CO[C@]23CCCC[C@H]2CCS3)cc1 | 2.5 |
| c1ccc(CO[C@]23CCCC[C@@H]2CCS3)cc1 | 0.0 |